**Calculated electron affinities of radicals (isolated molecules, 298.15 K, ±2 kJ/mol)**

| radical | anion | electron affinity (kJ/mol) |
| --- | --- | --- |
| NC(=O)c1nc([O])co1 | NC(=O)c1nc([O-])co1 | 244 |
| [NH]C(=O)c1nc(O)co1 | [NH-]C(=O)c1nc(O)co1 | 320 |